## Reaction enthalpies from bond strengths (calculated, isolated molecules, 298.15 K, bond dissociation enthalpies in kJ/mol, ±3 kJ/mol)

C[Si](C)(C)C(O)Cc1ccncc1 + bromine (BrBr) → Brc1ccncc1 + C[Si](C)(C)C(O)CBr; broken C-C in C[Si](C)(C)C(O)Cc1ccncc1 423.8, Br-Br in bromine (BrBr) 192.5; formed C-Br in Brc1ccncc1 339.1, C-Br in C[Si](C)(C)C(O)CBr 296.3; ΔH 616.3 - 635.4 = -19.1 kJ/mol